## Calculated conformers (gas phase, atoms numbered as in the SMILES, hydrogens last, from a machine-learned potential, ±0.1 kcal/mol)

### CC(C)(C)C#CCO

conformer: shape, ΔE (kcal/mol)
1: C6-C7-O8-H20 48°, 0.00
2: C6-C7-O8-H20 180°, 1.65

### CC(C)(C)C#CCOC(F)(F)F

1: C6-C7-O8-C9 180°; C7-O8-C9-F10 60°, 0.00
2: C6-C7-O8-C9 91°; C7-O8-C9-F10 -56°, 0.26